## Computed bonds broken and formed (isolated molecules, 298.15 K, bond dissociation enthalpies in kJ/mol, machine-learned potential, ±2 kJ/mol)

CC(=O)OCC=CC(=O)CCO + OO -> OCCO + CC(=O)OCC=CC(=O)O; broken C-C in CC(=O)OCC=CC(=O)CCO 361.1, O-O in OO 209.5; formed C-O in OCCO 400.5, C-O in CC(=O)OCC=CC(=O)O 456.0; ΔH 570.6 - 856.5 = -285.9 kJ/mol